Heats of reaction, computed (gas phase, 298.15 K, from a machine-learned potential, ±3 kJ/mol)

reaction: type; heat of reaction (kJ/mol); ΔG (kJ/mol); log10 K
- CN(CS)C(=O)C(Cl)CN + Cl = CN(CS)C(=O)CCN + ClCl: reverse of the chlorination of a saturated carbon; 114; 111; -19.4
- CN(CS)C(=O)C(F)Cl + Cl = CN(CS)C(=O)CF + ClCl: reverse of the chlorination of a saturated carbon; 118; 115; -20.2
- COC(Cl)N(C)C(=O)CN + Cl = COCN(C)C(=O)CN + ClCl: reverse of the chlorination of a saturated carbon; 138; 135; -23.7
- CO + COCN(C)C(C)=O = COCN(C)C(=O)CO + C: reverse of the exchange of groups with methane; -30; -21; 3.6
- CN(C)C(=O)CS(C)=O + O = CSCC(=O)N(C)C + OO: reverse of the oxidation of the sulfur atom with hydrogen peroxide; 222; 213; -37.4
- CSC(Cl)C(=O)N(C)CS + Cl = CSCC(=O)N(C)CS + ClCl: reverse of the chlorination of a saturated carbon; 101; 99; -17.4